Computed enthalpies of isomers (isolated molecules, 298.15 K)

C7H14N2O3S (±0.01 eV):

isomer	relative enthalpy (eV)
CO[C@]1([N+](=O)[O-])SCCC[C@H]1CN	0.000
CO[C@]1([N+](=O)[O-])SCCC[C@@H]1CN	0.033

C9H5N3O3S (±0.03 eV):

isomer	relative enthalpy (eV)
O=Cc1ncc(OC(=O)c2cnsc2)cn1	0.000
COC(=O)c1nc(C#Cc2nccs2)no1	2.402

C5H14N2OSi (±0.018 eV):

isomer	relative enthalpy (eV)
CC(C)(C)NC(=O)N[SiH3]	0.000
CC(=O)NC[C@H]([SiH3])CN	1.288
C[Si](C)(C)/C(CN)=N\O	2.070
C[Si](C)(C)C[C@H](N)N=O	2.474

C3H6O2S (±0.007 eV):

isomer	relative enthalpy (eV)
C[S@](=O)[C@@H]1CO1	0.000
C[S@](=O)[C@H]1CO1	0.024

C9H13F2NO2 (±0.01 eV):

isomer	relative enthalpy (eV)
O=C(O)N1[C@H](C(F)F)C[C@H]2CCC[C@H]21	0.000
O=C(O)N1[C@H](C(F)F)C[C@@H]2CCC[C@@H]21	0.054
O=C(O)N1[C@H](C(F)F)C[C@H]2CCC[C@@H]21	0.445
O=C(O)N1[C@H](C(F)F)C[C@@H]2CCC[C@H]21	0.478

C13H15N (±0.01 eV):

isomer	relative enthalpy (eV)
Cc1ccc([C@H]2CC[C@@H](C#N)C2)cc1	0.000
Cc1ccc([C@H]2CC[C@H](C#N)C2)cc1	0.019